Conformers (calculated, gas phase, atoms numbered as in the SMILES, hydrogens last, machine-learned potential, ±0.4 kJ/mol):

**O=C(/C=C/c1ccc([N+](=O)[O-])cc1)OCCCl**

{"conformer": "1", "shape": "O1-C2-C3-C4 0°; C3-C4-C5-C6 175°; C7-C8-N9-O10 180°; O1-C2-O14-C15 -1°; C2-O14-C15-C16 81°", "relative_energy_kj_per_mol": 0.00}
{"conformer": "2", "shape": "O1-C2-C3-C4 -2°; C3-C4-C5-C6 167°; C7-C8-N9-O10 -1°; O1-C2-O14-C15 1°; C2-O14-C15-C16 76°", "relative_energy_kj_per_mol": 0.13}
{"conformer": "3", "shape": "O1-C2-C3-C4 -2°; C3-C4-C5-C6 170°; C7-C8-N9-O10 -1°; O1-C2-O14-C15 1°; C2-O14-C15-C16 -83°", "relative_energy_kj_per_mol": 0.21}
{"conformer": "4", "shape": "O1-C2-C3-C4 1°; C3-C4-C5-C6 5°; C7-C8-N9-O10 179°; O1-C2-O14-C15 1°; C2-O14-C15-C16 179°", "relative_energy_kj_per_mol": 1.35}
{"conformer": "5", "shape": "O1-C2-C3-C4 176°; C3-C4-C5-C6 -171°; C7-C8-N9-O10 1°; O1-C2-O14-C15 -2°; C2-O14-C15-C16 -77°", "relative_energy_kj_per_mol": 2.07}

**O=C(/C=C\c1ccc([N+](=O)[O-])cc1)OCCCl**

{"conformer": "1", "shape": "O1-C2-C3-C4 -172°; C3-C4-C5-C6 -136°; C7-C8-N9-O10 1°; O1-C2-O14-C15 0°; C2-O14-C15-C16 77°", "relative_energy_kj_per_mol": 0.00}
{"conformer": "2", "shape": "O1-C2-C3-C4 -2°; C3-C4-C5-C6 -37°; C7-C8-N9-O10 177°; O1-C2-O14-C15 1°; C2-O14-C15-C16 -81°", "relative_energy_kj_per_mol": 0.86}
{"conformer": "3", "shape": "O1-C2-C3-C4 2°; C3-C4-C5-C6 39°; C7-C8-N9-O10 180°; O1-C2-O14-C15 1°; C2-O14-C15-C16 -82°", "relative_energy_kj_per_mol": 1.29}
{"conformer": "4", "shape": "O1-C2-C3-C4 -180°; C3-C4-C5-C6 118°; C7-C8-N9-O10 2°; O1-C2-O14-C15 3°; C2-O14-C15-C16 -177°", "relative_energy_kj_per_mol": 2.53}